Reaction enthalpies from bond strengths (calculated, gas phase, 298.15 K, bond dissociation enthalpies in kJ/mol, ±2 kJ/mol)

O=Cc1c[nH]c(O)n1 + Cl -> O=Cc1c[nH]c(Cl)n1 + O: ΔH 23 kJ/mol
  broken: C-O in O=Cc1c[nH]c(O)n1 501, Cl-H in Cl 431
  formed: C-Cl in O=Cc1c[nH]c(Cl)n1 413, O-H in O 496

O=Cc1nc(O)c[nH]1 + [H][H] -> O + O=Cc1ncc[nH]1: ΔH -61 kJ/mol
  broken: O-C in O=Cc1nc(O)c[nH]1 492, H-H in [H][H] 435
  formed: O-H in O 496, C-H in O=Cc1ncc[nH]1 492